# Calculated conformers (gas phase, atoms numbered as in the SMILES, hydrogens last, ±0.1 kcal/mol)

## O=C(N[C@H](O)S)c1ccccc1

conformer: shape | ΔE (kcal/mol)
1: O1-C2-N3-C4 1°; C2-N3-C4-O5 -59°; N3-C4-O5-H15 59°; N3-C4-S6-H16 80°; O1-C2-C7-C8 -160°; hydrogen bond O5-H···O1 2.05 Å | 0.00
2: O1-C2-N3-C4 -5°; C2-N3-C4-O5 56°; N3-C4-O5-H15 -57°; N3-C4-S6-H16 59°; O1-C2-C7-C8 -157°; hydrogen bond O5-H···O1 2.01 Å | 0.46
3: O1-C2-N3-C4 -5°; C2-N3-C4-O5 -64°; N3-C4-O5-H15 68°; N3-C4-S6-H16 158°; O1-C2-C7-C8 -160°; hydrogen bond O5-H···O1 2.26 Å | 0.67
4: O1-C2-N3-C4 -1°; C2-N3-C4-O5 44°; N3-C4-O5-H15 -52°; N3-C4-S6-H16 180°; O1-C2-C7-C8 155°; hydrogen bond O5-H···O1 1.93 Å | 0.83
5: O1-C2-N3-C4 -5°; C2-N3-C4-O5 48°; N3-C4-O5-H15 -54°; N3-C4-S6-H16 -176°; O1-C2-C7-C8 -156°; hydrogen bond O5-H···O1 1.94 Å | 0.88

## CC(=O)N[SiH2]OCC(F)(F)F

1: C1-C2-N4-Si5 -179°; C2-N4-Si5-O6 71°; N4-Si5-O6-C7 -69°; Si5-O6-C7-C8 115°; O6-C7-C8-F9 61° | 0.00
2: C1-C2-N4-Si5 178°; C2-N4-Si5-O6 65°; N4-Si5-O6-C7 -90°; Si5-O6-C7-C8 -118°; O6-C7-C8-F9 62° | 0.11
3: C1-C2-N4-Si5 178°; C2-N4-Si5-O6 65°; N4-Si5-O6-C7 -87°; Si5-O6-C7-C8 -143°; O6-C7-C8-F9 61° | 0.17
4: C1-C2-N4-Si5 177°; C2-N4-Si5-O6 -177°; N4-Si5-O6-C7 -89°; Si5-O6-C7-C8 105°; O6-C7-C8-F9 -61° | 1.96

## NC[C@H](C=O)[C@@H]1CO1

1: H9-N1-C2-C3 -76°; N1-C2-C3-C4 63°; C2-C3-C4-O5 7°; C2-C3-C6-C7 -97° | 0.00
2: H9-N1-C2-C3 -169°; N1-C2-C3-C4 -66°; C2-C3-C4-O5 -3°; C2-C3-C6-C7 -95° | 0.45
3: H9-N1-C2-C3 -70°; N1-C2-C3-C4 -57°; C2-C3-C4-O5 154°; C2-C3-C6-C7 153° | 1.23
4: H9-N1-C2-C3 61°; N1-C2-C3-C4 -64°; C2-C3-C4-O5 -3°; C2-C3-C6-C7 -95° | 1.26
5: H9-N1-C2-C3 171°; N1-C2-C3-C4 -172°; C2-C3-C4-O5 4°; C2-C3-C6-C7 -96° | 1.33

## C=CCC=C=CCc1cccs1

1: C1-C2-C3-C4 -118°; C2-C3-C4-C5 -115°; C5-C6-C7-C8 -114°; C6-C7-C8-C9 -125° | 0.00
2: C1-C2-C3-C4 122°; C2-C3-C4-C5 0°; C5-C6-C7-C8 115°; C6-C7-C8-C9 -82° | 0.30
3: C1-C2-C3-C4 -116°; C2-C3-C4-C5 -117°; C5-C6-C7-C8 120°; C6-C7-C8-C9 -71° | 0.83
4: C1-C2-C3-C4 9°; C2-C3-C4-C5 -118°; C5-C6-C7-C8 115°; C6-C7-C8-C9 -83° | 0.93
5: C1-C2-C3-C4 7°; C2-C3-C4-C5 -115°; C5-C6-C7-C8 116°; C6-C7-C8-C9 -80° | 0.94

## C[S@](=O)[C@@H](N)CN

1: C1-S2-C4-N5 75°; S2-C4-N5-H12 41°; S2-C4-C6-N7 64°; C4-C6-N7-H16 164°; hydrogen bond N5-H···O3 2.28 Å | 0.00
2: C1-S2-C4-N5 151°; S2-C4-N5-H12 76°; S2-C4-C6-N7 -67°; C4-C6-N7-H16 -163° | 0.03
3: C1-S2-C4-N5 73°; S2-C4-N5-H12 40°; S2-C4-C6-N7 179°; C4-C6-N7-H16 50°; hydrogen bond N5-H···O3 2.29 Å | 0.06
4: C1-S2-C4-N5 70°; S2-C4-N5-H12 42°; S2-C4-C6-N7 -71°; C4-C6-N7-H16 53° | 0.28
5: C1-S2-C4-N5 63°; S2-C4-N5-H12 161°; S2-C4-C6-N7 -179°; C4-C6-N7-H16 163° | 0.89

## O=C(OCCO)[C@H](O)c1ccccc1

1: O1-C2-O3-C4 12°; C2-O3-C4-C5 82°; O3-C4-C5-O6 60°; C4-C5-O6-H19 -69°; O1-C2-C7-O8 14°; hydrogen bond O8-H···O1 2.06 Å | 0.00
2: O1-C2-O3-C4 8°; C2-O3-C4-C5 158°; O3-C4-C5-O6 -63°; C4-C5-O6-H19 57°; O1-C2-C7-O8 8°; hydrogen bond O8-H···O1 2.04 Å | 0.55
3: O1-C2-O3-C4 1°; C2-O3-C4-C5 68°; O3-C4-C5-O6 -98°; C4-C5-O6-H19 51°; O1-C2-C7-O8 12°; hydrogen bond O6-H···O1 1.97 Å; hydrogen bond O8-H···O1 2.04 Å | 1.47
4: O1-C2-O3-C4 4°; C2-O3-C4-C5 -88°; O3-C4-C5-O6 -63°; C4-C5-O6-H19 62°; O1-C2-C7-O8 12°; hydrogen bond O8-H···O1 2.04 Å | 1.91
5: O1-C2-O3-C4 5°; C2-O3-C4-C5 82°; O3-C4-C5-O6 177°; C4-C5-O6-H19 77°; O1-C2-C7-O8 12°; hydrogen bond O8-H···O1 2.04 Å | 2.66